Bond dissociation enthalpies (calculated, gas phase, 298.15 K, machine-learned potential, ±0.03 eV):

**C#CCOS(=O)(=O)c1ccccc1**

| bond | radicals formed | bond dissociation enthalpy (eV) |
| --- | --- | --- |
| C-O | C#C[CH2] + [O]S(=O)(=O)c1ccccc1 | 3.194 |
| O-S | C#CC[O] + O=[S](=O)c1ccccc1 | 3.469 |
| C-H | C#C[CH]OS(=O)(=O)c1ccccc1 + hydrogen atom, [H] | 3.843 |
| C-S | C#CCO[S](=O)=O + phenyl radical, [c]1ccccc1 | 3.850 |
| C-H | C#CCOS(=O)(=O)c1cc[c]cc1 + hydrogen atom, [H] | 4.900 |
| C-H | C#CCOS(=O)(=O)c1c[c]ccc1 + hydrogen atom, [H] | 4.913 |
| C-H | C#CCOS(=O)(=O)c1[c]cccc1 + hydrogen atom, [H] | 4.981 |
| C-C | [C]#C + [CH2]OS(=O)(=O)c1ccccc1 | 5.291 |
| C-H | [C]#CCOS(=O)(=O)c1ccccc1 + hydrogen atom, [H] | 5.806 |

**C#CCc1cccc(S(=O)(=O)OC)c1**

| bond | radicals formed | bond dissociation enthalpy (eV) |
| --- | --- | --- |
| C-H | C#C[CH]c1cccc(S(=O)(=O)OC)c1 + hydrogen atom, [H] | 3.466 |
| O-S | C#CCc1cccc([S](=O)=O)c1 + methoxy radical, C[O] | 3.483 |
| C-O | C#CCc1cccc(S([O])(=O)=O)c1 + methyl radical, [CH3] | 3.766 |
| C-S | C#CCc1c[c]ccc1 + CO[S](=O)=O | 3.850 |
| C-C | C#C[CH2] + COS(=O)(=O)c1c[c]ccc1 | 3.980 |
| C-H | C#CCc1cccc(S(=O)(=O)O[CH2])c1 + hydrogen atom, [H] | 4.357 |
| C-C | [C]#C + [CH2]c1cccc(S(=O)(=O)OC)c1 | 4.868 |
| C-H | C#CCc1[c]ccc(S(=O)(=O)OC)c1 + hydrogen atom, [H] | 4.898 |
| C-H | C#CCc1c[c]cc(S(=O)(=O)OC)c1 + hydrogen atom, [H] | 4.909 |
| C-H | C#CCc1[c]c(S(=O)(=O)OC)ccc1 + hydrogen atom, [H] | 4.972 |
| C-H | C#CCc1cc[c]c(S(=O)(=O)OC)c1 + hydrogen atom, [H] | 4.987 |
| C-H | [C]#CCc1cccc(S(=O)(=O)OC)c1 + hydrogen atom, [H] | 5.795 |

**C=C(C)c1cccc(S(=O)(=O)OC)c1**

| bond | radicals formed | bond dissociation enthalpy (eV) |
| --- | --- | --- |
| O-S | C=C(C)c1cccc([S](=O)=O)c1 + methoxy radical, C[O] | 3.483 |
| C-O | C=C(C)c1cccc(S([O])(=O)=O)c1 + methyl radical, [CH3] | 3.764 |
| C-H | [CH2]C(=C)c1cccc(S(=O)(=O)OC)c1 + hydrogen atom, [H] | 3.836 |
| C-S | C=C(C)c1c[c]ccc1 + CO[S](=O)=O | 3.861 |
| C-C | C=[C]c1cccc(S(=O)(=O)OC)c1 + methyl radical, [CH3] | 4.079 |
| C-H | [CH2]OS(=O)(=O)c1cccc(C(=C)C)c1 + hydrogen atom, [H] | 4.358 |
| C-H | [CH]=C(C)c1cccc(S(=O)(=O)OC)c1 + hydrogen atom, [H] | 4.833 |
| C-H | C=C(C)c1[c]ccc(S(=O)(=O)OC)c1 + hydrogen atom, [H] | 4.857 |
| C-H | C=C(C)c1c[c]cc(S(=O)(=O)OC)c1 + hydrogen atom, [H] | 4.905 |
| C-C | C=[C]C + COS(=O)(=O)c1c[c]ccc1 | 4.928 |
| C-H | C=C(C)c1[c]c(S(=O)(=O)OC)ccc1 + hydrogen atom, [H] | 4.943 |
| C-H | C=C(C)c1cc[c]c(S(=O)(=O)OC)c1 + hydrogen atom, [H] | 5.000 |

**C=CCOS(=O)(=O)c1ccccc1**

| bond | radicals formed | bond dissociation enthalpy (eV) |
| --- | --- | --- |
| C-O | allyl radical, [CH2]C=C + [O]S(=O)(=O)c1ccccc1 | 3.182 |
| O-S | C=CC[O] + O=[S](=O)c1ccccc1 | 3.489 |
| C-H | C=C[CH]OS(=O)(=O)c1ccccc1 + hydrogen atom, [H] | 3.641 |
| C-S | C=CCO[S](=O)=O + phenyl radical, [c]1ccccc1 | 3.814 |
| C-C | vinyl radical, [CH]=C + [CH2]OS(=O)(=O)c1ccccc1 | 4.370 |
| C-H | C=[C]COS(=O)(=O)c1ccccc1 + hydrogen atom, [H] | 4.781 |
| C-H | [CH]=CCOS(=O)(=O)c1ccccc1 + hydrogen atom, [H] | 4.864 |
| C-H | C=CCOS(=O)(=O)c1cc[c]cc1 + hydrogen atom, [H] | 4.904 |
| C-H | C=CCOS(=O)(=O)c1c[c]ccc1 + hydrogen atom, [H] | 4.914 |
| C-H | C=CCOS(=O)(=O)c1[c]cccc1 + hydrogen atom, [H] | 4.976 |

**C=Cc1cccc(S(=O)(=O)OC)c1**

| bond | radicals formed | bond dissociation enthalpy (eV) |
| --- | --- | --- |
| O-S | C=Cc1cccc([S](=O)=O)c1 + methoxy radical, C[O] | 3.486 |
| C-O | C=Cc1cccc(S([O])(=O)=O)c1 + methyl radical, [CH3] | 3.766 |
| C-S | C=Cc1c[c]ccc1 + CO[S](=O)=O | 3.855 |
| C-H | [CH2]OS(=O)(=O)c1cccc(C=C)c1 + hydrogen atom, [H] | 4.363 |
| C-H | C=[C]c1cccc(S(=O)(=O)OC)c1 + hydrogen atom, [H] | 4.493 |
| C-H | [CH]=Cc1cccc(S(=O)(=O)OC)c1 + hydrogen atom, [H] | 4.832 |
| C-H | C=Cc1[c]ccc(S(=O)(=O)OC)c1 + hydrogen atom, [H] | 4.913 |
| C-H | C=Cc1c[c]cc(S(=O)(=O)OC)c1 + hydrogen atom, [H] | 4.914 |
| C-H | C=Cc1[c]c(S(=O)(=O)OC)ccc1 + hydrogen atom, [H] | 4.948 |
| C-H | C=Cc1cc[c]c(S(=O)(=O)OC)c1 + hydrogen atom, [H] | 4.996 |
| C-C | vinyl radical, [CH]=C + COS(=O)(=O)c1c[c]ccc1 | 5.058 |

**CC(=O)CCOS(=O)(=O)c1ccccc1**

| bond | radicals formed | bond dissociation enthalpy (eV) |
| --- | --- | --- |
| O-S | CC(=O)CC[O] + O=[S](=O)c1ccccc1 | 3.554 |
| C-C | acetyl radical, C[C]=O + [CH2]COS(=O)(=O)c1ccccc1 | 3.714 |
| C-C | methyl radical, [CH3] + O=[C]CCOS(=O)(=O)c1ccccc1 | 3.747 |
| C-C | [CH2]C(C)=O + [CH2]OS(=O)(=O)c1ccccc1 | 3.754 |
| C-S | CC(=O)CCO[S](=O)=O + phenyl radical, [c]1ccccc1 | 3.888 |
| C-O | [CH2]CC(C)=O + [O]S(=O)(=O)c1ccccc1 | 3.902 |
| C-H | CC(=O)[CH]COS(=O)(=O)c1ccccc1 + hydrogen atom, [H] | 4.076 |
| C-H | [CH2]C(=O)CCOS(=O)(=O)c1ccccc1 + hydrogen atom, [H] | 4.199 |
| C-H | CC(=O)C[CH]OS(=O)(=O)c1ccccc1 + hydrogen atom, [H] | 4.323 |
| C-H | CC(=O)CCOS(=O)(=O)c1cc[c]cc1 + hydrogen atom, [H] | 4.899 |
| C-H | CC(=O)CCOS(=O)(=O)c1c[c]ccc1 + hydrogen atom, [H] | 4.920 |
| C-H | CC(=O)CCOS(=O)(=O)c1[c]cccc1 + hydrogen atom, [H] | 4.991 |

**CC(=O)COS(=O)(=O)c1ccccc1**

| bond | radicals formed | bond dissociation enthalpy (eV) |
| --- | --- | --- |
| O-S | CC(=O)C[O] + O=[S](=O)c1ccccc1 | 3.428 |
| C-O | [CH2]C(C)=O + [O]S(=O)(=O)c1ccccc1 | 3.514 |
| C-C | acetyl radical, C[C]=O + [CH2]OS(=O)(=O)c1ccccc1 | 3.579 |
| C-C | methyl radical, [CH3] + O=[C]COS(=O)(=O)c1ccccc1 | 3.753 |
| C-S | CC(=O)CO[S](=O)=O + phenyl radical, [c]1ccccc1 | 3.815 |
| C-H | CC(=O)[CH]OS(=O)(=O)c1ccccc1 + hydrogen atom, [H] | 3.919 |
| C-H | [CH2]C(=O)COS(=O)(=O)c1ccccc1 + hydrogen atom, [H] | 4.256 |
| C-H | CC(=O)COS(=O)(=O)c1cc[c]cc1 + hydrogen atom, [H] | 4.909 |
| C-H | CC(=O)COS(=O)(=O)c1c[c]ccc1 + hydrogen atom, [H] | 4.919 |
| C-H | CC(=O)COS(=O)(=O)c1[c]cccc1 + hydrogen atom, [H] | 4.984 |

**CC(=O)NCOS(=O)(=O)c1ccccc1**

| bond | radicals formed | bond dissociation enthalpy (eV) |
| --- | --- | --- |
| O-S | CC(=O)NC[O] + O=[S](=O)c1ccccc1 | 3.544 |
| C-O | [CH2]NC(C)=O + [O]S(=O)(=O)c1ccccc1 | 3.750 |
| C-S | CC(=O)NCO[S](=O)=O + phenyl radical, [c]1ccccc1 | 3.913 |
| C-C | methyl radical, [CH3] + O=[C]NCOS(=O)(=O)c1ccccc1 | 3.956 |
| C-H | CC(=O)N[CH]OS(=O)(=O)c1ccccc1 + hydrogen atom, [H] | 4.248 |
| C-N | acetyl radical, C[C]=O + [NH]COS(=O)(=O)c1ccccc1 | 4.275 |
| C-H | [CH2]C(=O)NCOS(=O)(=O)c1ccccc1 + hydrogen atom, [H] | 4.351 |
| C-N | CC([NH])=O + [CH2]OS(=O)(=O)c1ccccc1 | 4.369 |
| N-H | CC(=O)[N]COS(=O)(=O)c1ccccc1 + hydrogen atom, [H] | 4.823 |
| C-H | CC(=O)NCOS(=O)(=O)c1cc[c]cc1 + hydrogen atom, [H] | 4.908 |
| C-H | CC(=O)NCOS(=O)(=O)c1c[c]ccc1 + hydrogen atom, [H] | 4.913 |
| C-H | CC(=O)NCOS(=O)(=O)c1[c]cccc1 + hydrogen atom, [H] | 4.981 |